## Geometry and vibrations, computed (gas phase, Å, at the energy minimum)

### OCC/C=C\Br, C4H7BrO

13
C4H7BrO
H -0.9758 -0.6259 1.5065
H 0.8621 -2.1296 1.7644
H -1.7633 -0.1429 -0.8048
C -0.6932 -0.0502 -0.6073
H -0.1509 -0.4528 -1.4612
C 0.6659 -1.6406 0.8239
H 1.3711 1.0697 0.3632
C -0.3528 1.4290 -0.4509
Br 1.9049 -2.1224 -0.5135
O 1.0386 1.6484 -0.3282
H -0.8892 1.8445 0.4090
H -0.6655 1.9770 -1.3368
C -0.3520 -0.8041 0.6358

Frequencies (harmonic, cm-1): 40, 118, 186, 250, 326, 398, 487, 536, 680, 722, 863, 911, 955, 1011, 1091, 1104, 1195, 1219, 1271, 1327, 1374, 1380, 1429, 1482, 1521, 1670, 3004, 3047, 3108, 3115, 3143, 3227, 3810
Zero-point energy: 275.1 kJ/mol
Entropy at 298.15 K (vibrations below 60 cm^-1 counted as 60): 360.0 J/(mol K)
Rotational constants (GHz): 4.450, 1.139, 1.014

### CC(C)(C)/C=C/C#N, C7H11N

19
C7H11N
H -1.8425 -1.0484 -0.1007
C -1.2586 -0.5274 -0.8600
N 2.5618 -2.7756 2.3664
H 1.3093 1.7859 -0.8990
C 0.7791 -1.6691 0.8503
C 0.7625 -0.3501 0.6276
H -0.1142 1.7114 -1.9412
C 0.5636 1.1163 -1.3286
H -1.9480 0.0592 -1.4668
C -0.9223 1.4325 0.6518
H -0.7914 -1.2694 -1.5079
H 1.0759 0.4039 -1.9748
H 1.5242 0.2601 1.1033
H -1.4944 0.9504 1.4443
H 0.0523 -2.3369 0.4116
C -0.2218 0.3932 -0.2292
H -1.6052 2.0322 0.0495
C 1.7677 -2.2724 1.6893
H -0.1982 2.1043 1.1140

Frequencies (harmonic, cm-1): 92, 121, 131, 234, 264, 290, 304, 324, 331, 382, 391, 500, 533, 548, 784, 842, 948, 950, 963, 965, 1000, 1004, 1052, 1067, 1226, 1244, 1311, 1317, 1339, 1401, 1405, 1431, 1487, 1492, 1495, 1512, 1512, 1527, 1685, 2277, 3030, 3030, 3034, 3108, 3110, 3110, 3113, 3114, 3117, 3147, 3206
Zero-point energy: 429.4 kJ/mol
Entropy at 298.15 K (vibrations below 60 cm^-1 counted as 60): 387.3 J/(mol K)
Rotational constants (GHz): 4.263, 0.984, 0.967